Isomers (computed, gas phase, 298.15 K)

**C16H17N (±1.1 kJ/mol)**

| isomer | relative enthalpy (kJ/mol) |
| --- | --- |
| Cc1ccc([C@H]2C[N@]2Cc2ccccc2)cc1 | 0.0 |
| Cc1ccc([C@H]2C[N@@]2Cc2ccccc2)cc1 | 9.4 |

**C10H11BrF3NO5 (±1.3 kJ/mol)**

| isomer | relative enthalpy (kJ/mol) |
| --- | --- |
| O=C(/C=C/CC(=O)[C@H]1CCO[C@](O)(Br)N1)OC(F)(F)F | 0.0 |
| O=C(/C=C\CC(=O)[C@H]1CCO[C@](O)(Br)N1)OC(F)(F)F | 1.2 |
| O=C(/C=C\CC(=O)[C@H]1CCO[C@@](O)(Br)N1)OC(F)(F)F | 23.6 |
| O=C(/C=C/CC(=O)[C@H]1CCO[C@@](O)(Br)N1)OC(F)(F)F | 28.2 |

**C10H17NO3 (±3 kJ/mol)**

| isomer | relative enthalpy (kJ/mol) |
| --- | --- |
| CC(=O)NCOC(=O)/C=C/C(C)(C)C | 0.0 |
| C=C(C)C[C@H](C)OC(=O)CNC(C)=O | 13.9 |
| CC(=O)NC(=O)/C=C/[C@H](O)C(C)(C)C | 14.2 |
| CC(=O)CCC(=O)N(C)CCC(C)=O | 19.8 |
| C[C@H](CC(N)=O)OC(=O)CC1CCC1 | 24.0 |
| CN(CC1CCC1)C(=O)CCC(=O)O | 46.5 |
| CC(=O)NCC(=O)O[C@H](C)CC1CC1 | 49.3 |
| CN(CCC(=O)O)C(=O)CC1CCC1 | 50.6 |
| COC(=O)CN(C)C(=O)CC1CCC1 | 99.6 |
| CO/C(CC1CCC1)=N/CCC(=O)O | 120.7 |
| CC(=O)C/C=N\OC(=O)CC(C)(C)C | 171.7 |
| CO/C(COC(C)=O)=N/CC1CCC1 | 172.0 |

**C7H12O2Si (±0.8 kJ/mol)**

| isomer | relative enthalpy (kJ/mol) |
| --- | --- |
| O=C(/C=C(\O)C1CC1)C[SiH3] | 0.0 |
| O=C(/C=C(/O)C1CC1)C[SiH3] | 38.5 |

**C11H18BFN4O4 (±1.3 kJ/mol)**

| isomer | relative enthalpy (kJ/mol) |
| --- | --- |
| N[C@]1(CO)CCCO[C@@]1(F)C[C@@H](B(O)O)c1cnnnc1 | 0.0 |
| N[C@]1(CO)CCCO[C@]1(F)C[C@@H](B(O)O)c1cnnnc1 | 13.6 |
| N[C@]1(CO)CCCO[C@@]1(F)C[C@H](B(O)O)c1cnnnc1 | 13.8 |
| N[C@]1(CO)CCCO[C@]1(F)C[C@H](B(O)O)c1cnnnc1 | 15.5 |

**C4H5N3O2 (±1.7 kJ/mol)**

| isomer | relative enthalpy (kJ/mol) |
| --- | --- |
| Nc1c[nH]c(C(=O)O)n1 | 0.0 |
| NC(=O)c1cc(O)n[nH]1 | 56.6 |
| C#CNC(=O)NC(N)=O | 102.2 |
| Cc1cn(C(=O)O)nn1 | 108.3 |
| NC(=O)Cc1ncon1 | 124.3 |
| Nc1c(C=O)n[nH]c1O | 155.2 |
| CC(=O)Nc1conn1 | 208.3 |
| CC(=O)CC(=O)N=[N+]=[N-] | 219.2 |
| [N-]=[N+]=NCC(=O)CC=O | 302.6 |
| Cc1nc([N+](=O)[O-])c[nH]1 | 325.9 |
| CCC(=O)c1nnon1 | 343.4 |
| N#C[C@]1(N)C[C@@H]1[N+](=O)[O-] | 456.7 |